## Bond lengths and angles of Nc1ccc(COCOCCC(=O)O)cc1, computed (isolated molecules, atoms numbered as in the SMILES, hydrogens last)

bond: length (Å)
N1-C2: 1.396
C2:C3: 1.399
C3:C4: 1.385
C4:C5: 1.396
C5-C6: 1.501
C6-O7: 1.429
O7-C8: 1.402
C8-O9: 1.400
O9-C10: 1.419
C10-C11: 1.522
C11-C12: 1.504
C12=O13: 1.203
C12-O14: 1.347
C5:C15: 1.391
C15:C16: 1.390
C16:C2: 1.394

angle: value (degrees)
N1-C2-C3: 120.4
N1-C2-C16: 120.8
C3-C2-C16: 118.8
C2-C3-C4: 120.4
C3-C4-C5: 121.1
C4-C5-C6: 120.4
C4-C5-C15: 118.2
C6-C5-C15: 121.4
C5-C6-O7: 112.6
C6-O7-C8: 113.3
O7-C8-O9: 112.8
C8-O9-C10: 114.6
O9-C10-C11: 114.1
C10-C11-C12: 113.4